**Conformers, calculated (gas phase, atoms numbered as in the SMILES, hydrogens last, from a machine-learned potential, ±0.004 eV)**

**COCCOCOCc1ccc(OC)cc1**

{"conformer": "1", "shape": "C1-O2-C3-C4 -83°; O2-C3-C4-O5 179°; C3-C4-O5-C6 174°; C4-O5-C6-O7 65°; O5-C6-O7-C8 63°", "delta_e_ev": 0.000}
{"conformer": "2", "shape": "C1-O2-C3-C4 -180°; O2-C3-C4-O5 -179°; C3-C4-O5-C6 174°; C4-O5-C6-O7 66°; O5-C6-O7-C8 64°", "delta_e_ev": 0.002}
{"conformer": "3", "shape": "C1-O2-C3-C4 177°; O2-C3-C4-O5 171°; C3-C4-O5-C6 88°; C4-O5-C6-O7 -73°; O5-C6-O7-C8 -65°", "delta_e_ev": 0.027}
{"conformer": "4", "shape": "C1-O2-C3-C4 -179°; O2-C3-C4-O5 -171°; C3-C4-O5-C6 -94°; C4-O5-C6-O7 67°; O5-C6-O7-C8 69°", "delta_e_ev": 0.040}
{"conformer": "5", "shape": "C1-O2-C3-C4 -176°; O2-C3-C4-O5 72°; C3-C4-O5-C6 -174°; C4-O5-C6-O7 -66°; O5-C6-O7-C8 -66°", "delta_e_ev": 0.052}

**CC(C)/C=C/C=C\C=C/O**

{"conformer": "1", "shape": "C1-C2-C4-C5 119°; C4-C5-C6-C7 -180°; C6-C7-C8-C9 180°; C8-C9-O10-H24 1°", "delta_e_ev": 0.000}
{"conformer": "2", "shape": "C1-C2-C4-C5 119°; C4-C5-C6-C7 -173°; C6-C7-C8-C9 50°; C8-C9-O10-H24 -1°", "delta_e_ev": 0.001}
{"conformer": "3", "shape": "C1-C2-C4-C5 -121°; C4-C5-C6-C7 173°; C6-C7-C8-C9 -49°; C8-C9-O10-H24 0°", "delta_e_ev": 0.005}
{"conformer": "4", "shape": "C1-C2-C4-C5 119°; C4-C5-C6-C7 180°; C6-C7-C8-C9 -180°; C8-C9-O10-H24 -179°", "delta_e_ev": 0.024}
{"conformer": "5", "shape": "C1-C2-C4-C5 -4°; C4-C5-C6-C7 178°; C6-C7-C8-C9 -180°; C8-C9-O10-H24 179°", "delta_e_ev": 0.036}

**CC(C)/C=C/C=C\C=C\O**

{"conformer": "1", "shape": "C1-C2-C4-C5 119°; C4-C5-C6-C7 180°; C6-C7-C8-C9 -180°; C8-C9-O10-H24 0°", "delta_e_ev": 0.000}
{"conformer": "2", "shape": "C1-C2-C4-C5 -121°; C4-C5-C6-C7 -178°; C6-C7-C8-C9 180°; C8-C9-O10-H24 0°", "delta_e_ev": 0.011}
{"conformer": "3", "shape": "C1-C2-C4-C5 -121°; C4-C5-C6-C7 -178°; C6-C7-C8-C9 -180°; C8-C9-O10-H24 -180°", "delta_e_ev": 0.054}
{"conformer": "4", "shape": "C1-C2-C4-C5 118°; C4-C5-C6-C7 -42°; C6-C7-C8-C9 176°; C8-C9-O10-H24 -1°", "delta_e_ev": 0.126}
{"conformer": "5", "shape": "C1-C2-C4-C5 -2°; C4-C5-C6-C7 -43°; C6-C7-C8-C9 176°; C8-C9-O10-H24 -1°", "delta_e_ev": 0.147}

**C=CC(=O)c1c2c(cn1CO)C[C@H]([N+](=O)[O-])C2**

{"conformer": "1", "shape": "C1-C2-C3-O4 -6°; C2-C3-C5-C6 -13°; C8-N9-C10-O11 -108°; N9-C10-O11-H24 -75°; C12-C13-N14-O15 117°; hydrogen bond O11-H···O4 1.94 Å", "delta_e_ev": 0.000}
{"conformer": "2", "shape": "C1-C2-C3-O4 -7°; C2-C3-C5-C6 -13°; C8-N9-C10-O11 -108°; N9-C10-O11-H24 -74°; C12-C13-N14-O15 67°; hydrogen bond O11-H···O4 1.94 Å", "delta_e_ev": 0.008}
{"conformer": "3", "shape": "C1-C2-C3-O4 -6°; C2-C3-C5-C6 -14°; C8-N9-C10-O11 -108°; N9-C10-O11-H24 -75°; C12-C13-N14-O15 64°; hydrogen bond O11-H···O4 1.94 Å", "delta_e_ev": 0.016}
{"conformer": "4", "shape": "C1-C2-C3-O4 145°; C2-C3-C5-C6 -28°; C8-N9-C10-O11 -104°; N9-C10-O11-H24 -72°; C12-C13-N14-O15 -114°; hydrogen bond O11-H···O4 1.94 Å", "delta_e_ev": 0.034}
{"conformer": "5", "shape": "C1-C2-C3-O4 144°; C2-C3-C5-C6 -26°; C8-N9-C10-O11 -102°; N9-C10-O11-H24 -73°; C12-C13-N14-O15 -63°; hydrogen bond O11-H···O4 1.95 Å", "delta_e_ev": 0.051}